**Deprotonation enthalpy by substituent, calculated (isolated molecules, 298.15 K, ±3 kJ/mol)**

| substituent | molecule | product | deprotonation enthalpy (kJ/mol) |
| --- | --- | --- | --- |
| acetyl | CC(=O)COC(=O)c1cccc(C(N)=O)c1 | CC(=O)[CH-]OC(=O)c1cccc(C(N)=O)c1 | 1467.0 |
| carboxy | NC(=O)c1cccc(C(=O)OCC(=O)O)c1 | NC(=O)c1cccc(C(=O)O[CH-]C(=O)O)c1 | 1487.0 |
| methylsulfonyl | CS(=O)(=O)COC(=O)c1cccc(C(N)=O)c1 | CS(=O)(=O)[CH-]OC(=O)c1cccc(C(N)=O)c1 | 1485.0 |
| methoxycarbonyl | COC(=O)COC(=O)c1cccc(C(N)=O)c1 | COC(=O)[CH-]OC(=O)c1cccc(C(N)=O)c1 | 1493.2 |
| formyl | NC(=O)c1cccc(C(=O)OCC=O)c1 | NC(=O)c1cccc(C(=O)O[CH-]C=O)c1 | 1453.5 |